Enthalpies of isomers of C15H25N5O2 (calculated, gas phase, 298.15 K, ±0.014 eV)

| isomer | ΔH relative to the lowest isomer listed (eV) |
| --- | --- |
| C=CCC(C)(C)[C@@]12CC[C@@H](NO)[C@@H]1CN2CCc1nnno1 | 0.000 |
| C=CCC(C)(C)[C@@]12CC[C@H](NO)[C@@H]1CN2CCc1nnno1 | 0.155 |
| C=CCC(C)(C)[C@@]12CC[C@H](NO)[C@H]1CN2CCc1nnno1 | 1.748 |